# Computed acidities (isolated molecules, 298.15 K, ±0.02 eV)

## CC(C=[N+]=[N-])CCN

| ion formed | atom | deprotonation enthalpy (eV) |
| --- | --- | --- |
| CC(C=[N+]=[N-])CC[NH-] | N | 16.850 |

## N#CN1CCC(N)CC1

| ion formed | atom | deprotonation enthalpy (eV) |
| --- | --- | --- |
| N#CN1CCC([NH-])CC1 | N | 16.531 |

## [O-][N+]#CCO

| ion formed | atom | deprotonation enthalpy (eV) |
| --- | --- | --- |
| [O-]CC#[N+][O-] | O | 15.364 |
| [O-][N+]#C[CH-]O | C | 15.678 |

## C=CCNC(S)C(=O)O

| ion formed | atom | deprotonation enthalpy (eV) |
| --- | --- | --- |
| C=CCNC(S)C(=O)[O-] | O | 14.469 |
| C=CCNC([S-])C(=O)O | S | 14.592 |
| C=CCN[C-](S)C(=O)O | C | 15.412 |

## O=C(O)CC(=O)C1CO1

| ion formed | atom | deprotonation enthalpy (eV) |
| --- | --- | --- |
| O=C(O)[CH-]C(=O)C1CO1 | C | 14.142 |
| O=C([O-])CC(=O)C1CO1 | O | 14.425 |